## Calculated conformers (gas phase, atoms numbered as in the SMILES, hydrogens last, from a machine-learned potential, ±0.1 kcal/mol)

### C#CC[C@@H]1CN[C@H]1C

| conformer | shape | relative energy (kcal/mol) |
| --- | --- | --- |
| 1 | C2-C3-C4-C5 50° | 0.00 |
| 2 | C2-C3-C4-C5 171° | 0.08 |
| 3 | C2-C3-C4-C5 -69° | 0.26 |
| 4 | C2-C3-C4-C5 168° | 0.75 |

19
C#CC[C@@H]1CN[C@H]1C conformer 1, 0.00 kcal/mol
C 1.363 2.553 1.192
C 1.516 1.554 0.534
C 1.678 0.340 -0.266
C 0.357 -0.281 -0.699
C -0.714 0.593 -1.373
N -1.747 -0.148 -0.608
C -0.714 -0.598 0.362
C -0.860 -2.019 0.846
H 1.242 3.433 1.772
H 2.279 0.577 -1.146
H 2.248 -0.389 0.314
H 0.559 -1.170 -1.298
H -0.817 0.523 -2.454
H -0.615 1.640 -1.077
H -2.469 0.436 -0.208
H -0.612 0.092 1.206
H 0.007 -2.314 1.440
H -1.748 -2.129 1.468
H -0.953 -2.693 -0.004

19
C#CC[C@@H]1CN[C@H]1C conformer 2, 0.08 kcal/mol
C -2.961 -0.291 1.286
C -1.781 -0.511 1.391
C -0.343 -0.767 1.472
C 0.329 -0.670 0.115
C 1.865 -0.701 0.056
N 1.808 0.340 -0.995
C 0.438 0.714 -0.558
C -0.516 1.081 -1.665
H -4.003 -0.102 1.201
H 0.109 -0.046 2.156
H -0.179 -1.757 1.901
H -0.105 -1.390 -0.579
H 2.303 -0.356 0.999
H 2.350 -1.627 -0.249
H 2.500 1.072 -0.910
H 0.447 1.493 0.216
H -0.206 2.007 -2.150
H -0.532 0.293 -2.417
H -1.523 1.218 -1.271

19
C#CC[C@@H]1CN[C@H]1C conformer 3, 0.26 kcal/mol
C -0.066 -3.686 -0.195
C 0.095 -2.553 -0.572
C 0.274 -1.160 -0.980
C 0.103 -0.204 0.185
C -1.298 -0.020 0.791
N -1.008 1.428 0.916
C 0.058 1.309 -0.108
C 1.289 2.144 0.133
H -0.203 -4.687 0.130
H 1.266 -1.038 -1.420
H -0.452 -0.920 -1.760
H 0.835 -0.417 0.965
H -2.075 -0.256 0.057
H -1.522 -0.523 1.730
H -1.774 2.041 0.668
H -0.325 1.472 -1.125
H 1.065 3.206 0.031
H 1.665 1.969 1.139
H 2.071 1.894 -0.587

19
C#CC[C@@H]1CN[C@H]1C conformer 4, 0.75 kcal/mol
C 2.292 0.487 2.462
C 1.140 0.525 2.107
C -0.239 0.568 1.623
C -0.304 0.598 0.102
C -1.723 0.352 -0.445
N -1.373 -1.073 -0.641
C 0.075 -0.745 -0.560
C 0.772 -0.601 -1.896
H 3.301 0.457 2.788
H -0.779 -0.310 1.984
H -0.739 1.447 2.034
H 0.222 1.469 -0.285
H -2.548 0.517 0.248
H -1.918 0.901 -1.369
H -1.661 -1.464 -1.529
H 0.628 -1.433 0.083
H 0.256 0.124 -2.527
H 0.798 -1.556 -2.423
H 1.799 -0.264 -1.756

### C#CC[C@@H]1NCO[C@@](OCNO)(C(F)F)[C@@]1(C(F)(F)F)S(C)(=O)=O

| conformer | shape | relative energy (kcal/mol) |
| --- | --- | --- |
| 1 | C2-C3-C4-N5 -73°; O7-C8-O9-C10 54°; C8-O9-C10-N11 177°; O9-C10-N11-O12 -61°; C10-N11-O12-H35 -124°; C3 on C4 equatorial; O9 on C8 equatorial; C13 on C8 axial; C17 on C16 axial; S21 on C16 equatorial | 0.00 |
| 2 | C2-C3-C4-N5 -72°; O7-C8-O9-C10 53°; C8-O9-C10-N11 -164°; O9-C10-N11-O12 83°; C10-N11-O12-H35 -110°; C3 on C4 equatorial; O9 on C8 equatorial; C13 on C8 axial; C17 on C16 axial; S21 on C16 equatorial | 2.43 |
| 3 | C2-C3-C4-N5 -60°; O7-C8-O9-C10 57°; C8-O9-C10-N11 -159°; O9-C10-N11-O12 62°; C10-N11-O12-H35 128°; C3 on C4 axial; O9 on C8 axial; C13 on C8 equatorial; C17 on C16 equatorial; S21 on C16 axial | 3.53 |
| 4 | C2-C3-C4-N5 -72°; O7-C8-O9-C10 53°; C8-O9-C10-N11 -168°; O9-C10-N11-O12 -62°; C10-N11-O12-H35 -127°; C3 on C4 equatorial; O9 on C8 equatorial; C13 on C8 axial; C17 on C16 axial; S21 on C16 equatorial | 3.81 |
| 5 | C2-C3-C4-N5 -67°; O7-C8-O9-C10 35°; C8-O9-C10-N11 -122°; O9-C10-N11-O12 -171°; C10-N11-O12-H35 -125° | 5.58 |

### C#CC[C@@H]1NCO[C@@](OCNO)(C(F)F)[C@]1(C(F)(F)F)S(C)(=O)=O

| conformer | shape | relative energy (kcal/mol) |
| --- | --- | --- |
| 1 | C2-C3-C4-N5 -70°; O7-C8-O9-C10 34°; C8-O9-C10-N11 -162°; O9-C10-N11-O12 69°; C10-N11-O12-H35 -100°; hydrogen bond O12-H···O24 2.14 Å | 0.00 |
| 2 | C2-C3-C4-N5 33°; O7-C8-O9-C10 29°; C8-O9-C10-N11 -111°; O9-C10-N11-O12 -74°; C10-N11-O12-H35 113° | 0.50 |
| 3 | C2-C3-C4-N5 -71°; O7-C8-O9-C10 48°; C8-O9-C10-N11 109°; O9-C10-N11-O12 178°; C10-N11-O12-H35 120° | 0.86 |
| 4 | C2-C3-C4-N5 -70°; O7-C8-O9-C10 80°; C8-O9-C10-N11 80°; O9-C10-N11-O12 74°; C10-N11-O12-H35 -108°; hydrogen bond O12-H···O23 2.04 Å | 1.87 |
| 5 | C2-C3-C4-N5 -62°; O7-C8-O9-C10 57°; C8-O9-C10-N11 -179°; O9-C10-N11-O12 -67°; C10-N11-O12-H35 -125°; C3 on C4 equatorial; O9 on C8 equatorial; C13 on C8 axial; C17 on C16 equatorial; S21 on C16 axial | 2.76 |